**Geometry and vibrations, computed (gas phase, Å, at the energy minimum)**

**[SiH3][C@@H](c1ccccc1)[C@H]1CO1, C9H12OSi**

Harmonic vibrations (cm^-1): 44, 78, 90, 144, 153, 170, 252, 301, 392, 413, 441, 498, 545, 626, 648, 670, 712, 764, 776, 821, 858, 860, 888, 929, 940, 961, 964, 979, 988, 1006, 1018, 1050, 1072, 1100, 1100, 1164, 1166, 1174, 1180, 1204, 1224, 1277, 1309, 1340, 1372, 1426, 1487, 1527, 1532, 1628, 1651, 2240, 2258, 2270, 3023, 3113, 3118, 3169, 3184, 3193, 3204, 3211, 3212
Zero-point energy: 114.5 kcal/mol
Entropy at 298.15 K (vibrations below 60 cm^-1 counted as 60): 430.3 J/(mol K)
Rotational constants (GHz): 1.450, 0.723, 0.615

23
C9H12OSi
C -0.1578 -1.2791 0.2780
Si 1.5513 1.0275 1.9456
C 0.1617 -2.5084 -1.7745
H 2.9007 0.6379 1.4941
C -0.9178 1.7726 0.8384
H 1.1218 0.7198 -2.1326
C -0.2469 -2.4628 -0.4463
H -3.0197 2.0515 0.2269
C -2.1918 1.3552 0.2569
H -0.4865 -1.2503 1.3068
C 0.7394 -0.1737 -1.6555
C 0.3320 -0.1148 -0.3215
C 0.6589 -1.3589 -2.3775
H 0.0949 -3.4311 -2.3331
H 1.6235 2.3369 2.6285
H 0.8977 1.9263 -0.2085
H -0.6337 -3.3523 0.0307
H -0.8584 2.7834 1.2316
H 0.9812 -1.3824 -3.4089
H 1.0359 0.0190 2.8882
O -1.8107 0.9356 1.5754
C 0.4200 1.1834 0.4397
H -2.1959 0.5647 -0.4825

**C[N+](C)([O-])CCc1ccc(Cl)cc1, C10H14ClNO**

Harmonic vibrations (cm^-1): 29, 36, 52, 123, 154, 194, 250, 258, 290, 313, 360, 382, 396, 416, 422, 441, 488, 531, 553, 643, 678, 727, 787, 799, 829, 845, 866, 939, 962, 966, 982, 986, 1036, 1056, 1075, 1118, 1120, 1126, 1173, 1196, 1224, 1232, 1252, 1285, 1306, 1322, 1346, 1350, 1407, 1421, 1440, 1453, 1467, 1483, 1490, 1496, 1510, 1517, 1532, 1622, 1648, 3043, 3047, 3053, 3057, 3109, 3130, 3154, 3162, 3175, 3176, 3186, 3195, 3210, 3212
Zero-point energy: 142.0 kcal/mol
Entropy at 298.15 K (vibrations below 60 cm^-1 counted as 60): 470.0 J/(mol K)
Rotational constants (GHz): 2.289, 0.244, 0.236

27
C10H14ClNO
C 2.0608 0.6478 -3.4569
H -1.7954 -1.3406 3.4861
H 2.9828 2.2087 -2.3145
C -2.2014 0.9783 2.3977
H 1.0504 -1.0060 -4.3656
C -1.5302 -1.3422 2.4348
H -3.0825 0.7348 1.8035
C 1.2614 -0.4849 -3.4436
H 0.1231 -1.8191 -2.2177
H -0.6828 -1.9989 2.2809
C 0.4305 -0.7217 0.2666
H -2.3776 -1.6376 1.8157
H 0.1293 -1.7661 0.1835
C 1.0173 -0.2649 -1.0407
H -0.4896 1.2013 0.5155
H -1.8382 1.9746 2.1713
H -2.4081 0.8987 3.4593
C 1.8276 0.8710 -1.0840
Cl 2.7086 1.2173 -4.9591
H 1.1575 -0.6304 1.0738
C 0.7442 -0.9326 -2.2318
O -0.0106 0.3685 2.8677
C -0.7512 0.1538 0.6472
H -1.6394 -0.0750 0.0542
C 2.3521 1.3327 -2.2837
N -1.0936 0.0369 2.1041
H 2.0548 1.3954 -0.1643

**CC(=O)Nc1ccncc1F, C7H7FN2O**

Harmonic vibrations (cm^-1): 34, 58, 77, 158, 202, 267, 302, 335, 449, 462, 542, 553, 578, 594, 631, 674, 750, 824, 865, 865, 932, 973, 996, 1019, 1059, 1070, 1186, 1222, 1254, 1276, 1309, 1347, 1406, 1454, 1477, 1497, 1518, 1557, 1637, 1657, 1777, 3056, 3131, 3172, 3186, 3191, 3264, 3638
Zero-point energy: 85.0 kcal/mol
Entropy at 298.15 K (vibrations below 60 cm^-1 counted as 60): 414.2 J/(mol K)
Rotational constants (GHz): 2.166, 0.769, 0.570

18
C7H7FN2O
N 1.5828 -2.0688 -2.0904
H -2.6105 1.7503 1.9220
C -0.7759 0.7178 1.6309
C 0.2484 -0.2302 -0.4199
H 1.3183 -0.6744 -3.6085
N -0.4200 0.7534 0.3005
H -1.2628 2.8322 1.5522
H -0.6714 1.5740 -0.2228
O -0.5169 -0.2116 2.3637
H 0.5556 -1.7073 1.1089
H -1.3839 2.0624 3.1511
C 1.3560 -2.3136 -0.7992
H 1.7162 -3.2638 -0.4286
F 0.0684 1.1845 -2.2893
C 1.1461 -0.8987 -2.5645
C -1.5486 1.9291 2.0875
C 0.4926 0.0140 -1.7691
C 0.7056 -1.4494 0.0755

**NC[C@@H](CC(F)(F)F)c1ccc([N+](=O)[O-])cc1, C10H11F3N2O2**

Harmonic vibrations (cm^-1): 23, 30, 42, 60, 88, 97, 135, 168, 176, 216, 237, 268, 300, 328, 377, 414, 418, 450, 482, 530, 531, 542, 574, 641, 666, 674, 709, 769, 794, 836, 850, 851, 869, 872, 945, 956, 983, 996, 1002, 1034, 1093, 1101, 1119, 1135, 1144, 1163, 1201, 1202, 1239, 1280, 1288, 1326, 1332, 1344, 1355, 1384, 1387, 1416, 1422, 1455, 1490, 1514, 1536, 1586, 1650, 1656, 1663, 3005, 3043, 3072, 3076, 3134, 3183, 3187, 3234, 3234, 3511, 3598
Zero-point energy: 132.5 kcal/mol
Entropy at 298.15 K (vibrations below 60 cm^-1 counted as 60): 532.5 J/(mol K)
Rotational constants (GHz): 0.783, 0.241, 0.211

28
C10H11F3N2O2
C 2.1401 1.3884 0.9303
C 1.4792 -0.7052 1.9619
F -3.9615 0.9974 0.4068
C -0.7373 -0.0891 -1.0717
H -0.5631 -2.2241 -1.3039
C 0.3193 0.0945 -0.0096
H -1.2714 -2.3207 -3.4960
C 1.1512 1.2126 -0.0286
H 1.6264 -1.4318 2.7450
F -2.0064 1.4810 1.1657
O 4.0232 1.5968 2.8638
C -2.6716 1.1045 0.0658
H -2.8310 -0.4723 -1.3163
C -2.1567 -0.1844 -0.5119
O 3.4278 -0.2693 3.7887
C -0.4278 -1.3310 -1.9167
H -2.2209 -0.9382 0.2731
H 1.0167 1.9630 -0.7960
H 0.6285 -1.2958 -2.2019
N -1.3424 -1.4173 -3.0495
C 2.2850 0.4220 1.9109
H -1.1031 -0.7267 -3.7491
C 0.4980 -0.8603 0.9945
H -0.6967 0.7757 -1.7391
N 3.3243 0.5967 2.9323
H -0.1376 -1.7349 1.0317
H 2.7860 2.2520 0.9304
F -2.5782 2.1166 -0.8105

**OC[C@@H]1CCN(Cl)C1, C5H10ClNO**

Harmonic vibrations (cm^-1): 85, 112, 177, 258, 273, 357, 411, 442, 509, 547, 702, 808, 822, 847, 935, 967, 990, 1004, 1023, 1050, 1122, 1136, 1165, 1195, 1227, 1257, 1264, 1309, 1319, 1341, 1355, 1375, 1396, 1466, 1496, 1510, 1524, 1531, 3001, 3002, 3015, 3073, 3078, 3086, 3109, 3122, 3139, 3708
Zero-point energy: 96.7 kcal/mol
Entropy at 298.15 K (vibrations below 60 cm^-1 counted as 60): 368.8 J/(mol K)
Rotational constants (GHz): 3.088, 1.133, 1.032

18
C5H10ClNO
H -0.9903 -0.7117 1.5192
N -0.4444 -0.2993 -1.3262
C -0.9580 0.1868 0.9081
H 0.8116 1.4844 1.0808
H -1.4702 0.9848 1.4397
H 0.1603 1.7328 -1.2166
H -2.2777 -0.9098 -0.4924
H 1.4820 0.5526 -1.3926
H 0.7192 -1.7103 -0.3225
C 1.4778 -0.5398 1.0281
H -2.1490 0.8346 -0.8018
O 1.1190 -1.8224 0.5498
Cl -0.8775 -0.1393 -2.9978
H 2.4905 -0.2788 0.7019
C 0.5159 0.7376 -0.9267
H 1.4858 -0.6052 2.1167
C 0.5142 0.5569 0.5916
C -1.6092 -0.0537 -0.4592

**CC(=O)Nc1ccc2ccc(C(C)C)nc2c1, C14H16N2O**

Harmonic vibrations (cm^-1): 13, 22, 30, 62, 82, 106, 146, 170, 194, 232, 256, 280, 288, 302, 325, 361, 416, 449, 466, 478, 509, 539, 540, 613, 634, 638, 643, 702, 714, 790, 795, 809, 825, 865, 880, 901, 934, 943, 968, 978, 984, 997, 1004, 1025, 1057, 1112, 1138, 1141, 1163, 1168, 1211, 1232, 1238, 1268, 1293, 1328, 1350, 1369, 1395, 1396, 1401, 1412, 1415, 1443, 1478, 1487, 1492, 1498, 1498, 1507, 1521, 1548, 1567, 1620, 1646, 1674, 1766, 3034, 3036, 3041, 3053, 3110, 3112, 3122, 3126, 3127, 3171, 3176, 3178, 3180, 3198, 3260, 3634
Zero-point energy: 172.0 kcal/mol
Entropy at 298.15 K (vibrations below 60 cm^-1 counted as 60): 536.0 J/(mol K)
Rotational constants (GHz): 1.149, 0.212, 0.186

33
C14H16N2O
C -2.7319 0.6731 -1.1958
C 5.2503 -2.4965 0.5177
C -2.2114 3.5300 0.9039
H -2.7801 4.2571 1.4836
H -3.8158 0.7206 2.1569
H 1.9532 -2.6055 -2.1573
H -2.0279 3.9471 -0.0860
C 1.3269 -1.8972 -1.6439
H -3.9187 2.3783 0.3054
H -3.7121 0.9931 -1.5200
H -0.2606 -1.9942 -3.0516
H 3.2377 -1.1638 0.9914
H 1.3336 0.0538 1.1616
N -0.9993 0.8647 0.4567
O 3.9288 -3.1015 -1.3804
H -2.3958 -0.6569 -2.8385
H 5.7771 -3.4260 0.3310
H -2.3119 1.4520 2.7224
C 0.0949 -1.5487 -2.1316
C 4.0145 -2.4638 -0.3506
C -0.2677 -0.0383 -0.2552
N 3.0332 -1.6312 0.1258
H 5.9009 -1.6674 0.2409
C -2.1861 1.2054 0.0006
C 1.0016 -0.4030 0.2379
C -2.0078 -0.2337 -1.9208
C -2.9685 2.2076 0.8168
C -3.2518 1.6516 2.2099
H 5.0157 -2.4125 1.5772
C -0.7315 -0.6198 -1.4596
C 1.7861 -1.3127 -0.4355
H -3.8258 2.3682 2.7973
H -1.2499 3.3703 1.3896